Bonds broken and formed (calculated, gas phase, 298.15 K, bond dissociation enthalpies in kcal/mol, ±0.6 kcal/mol)

CC(C)(C)C(CCc1ccccc1)=NO + BrBr → CC(C)(C)C(CBr)=NO + BrCc1ccccc1
Broken: C-C in CC(C)(C)C(CCc1ccccc1)=NO 66.3, Br-Br in BrBr 46.0
Formed: C-Br in CC(C)(C)C(CBr)=NO 57.4, C-Br in BrCc1ccccc1 58.5
ΔH = 112.3 - 115.9 = -3.6 kcal/mol

CC(C)(C)CC(=NO)S(C)(=O)=O + ClCl → Cl + CC(C)(CCl)CC(=NO)S(C)(=O)=O
Broken: H-C in CC(C)(C)CC(=NO)S(C)(=O)=O 102.9, Cl-Cl in ClCl 57.8
Formed: H-Cl in Cl 103.0, C-Cl in CC(C)(CCl)CC(=NO)S(C)(=O)=O 86.0
ΔH = 160.7 - 189.0 = -28.3 kcal/mol

CC(C)(C)CC=NO + [H][H] → CC=NO + CC(C)C
Broken: C-C in CC(C)(C)CC=NO 72.5, H-H in [H][H] 104.1
Formed: C-H in CC=NO 87.8, C-H in CC(C)C 96.8
ΔH = 176.6 - 184.6 = -8.0 kcal/mol